Conformers (computed, isolated molecules, atoms numbered as in the SMILES, hydrogens last, from a machine-learned potential, ±0.4 kJ/mol)

CSCSCc1ccco1:

conformer: shape, energy above the lowest (kJ/mol)
1: C1-S2-C3-S4 64°; S2-C3-S4-C5 62°; C3-S4-C5-C6 61°; S4-C5-C6-C7 -104°, 0.0
2: C1-S2-C3-S4 -65°; S2-C3-S4-C5 -63°; C3-S4-C5-C6 -76°; S4-C5-C6-C7 -103°, 3.9
3: C1-S2-C3-S4 166°; S2-C3-S4-C5 -67°; C3-S4-C5-C6 -57°; S4-C5-C6-C7 103°, 7.6
4: C1-S2-C3-S4 62°; S2-C3-S4-C5 63°; C3-S4-C5-C6 -163°; S4-C5-C6-C7 -100°, 9.3
5: C1-S2-C3-S4 72°; S2-C3-S4-C5 -168°; C3-S4-C5-C6 -62°; S4-C5-C6-C7 106°, 12.8

CSC[SiH3]:

1: C1-S2-C3-Si4 -179°, 0.0
2: C1-S2-C3-Si4 79°, 1.5

CSCc1ccc(C#N)cc1:

1: C1-S2-C3-C4 62°; S2-C3-C4-C5 69°, 0.0
2: C1-S2-C3-C4 180°; S2-C3-C4-C5 -90°, 4.5